## Geometry and vibrations, calculated (isolated molecules, Å, at the energy minimum)

### C1CCC(C[C@@H]2CC[C@@]34CCC[C@@H]3CN[C@H]4C2)CC1, C18H31N

Vibrational wavenumbers, cm⁻¹: 28, 46, 64, 71, 112, 155, 163, 197, 214, 242, 268, 303, 316, 333, 356, 361, 392, 417, 425, 455, 477, 487, 510, 540, 576, 603, 606, 633, 715, 746, 785, 797, 804, 820, 842, 851, 856, 868, 880, 886, 916, 924, 940, 941, 949, 968, 970, 988, 999, 1009, 1023, 1036, 1045, 1052, 1055, 1058, 1065, 1088, 1101, 1110, 1111, 1125, 1135, 1138, 1151, 1178, 1186, 1193, 1214, 1221, 1225, 1228, 1255, 1265, 1278, 1284, 1298, 1301, 1305, 1308, 1317, 1325, 1331, 1336, 1344, 1349, 1354, 1359, 1361, 1368, 1372, 1374, 1385, 1388, 1390, 1393, 1400, 1404, 1416, 1464, 1483, 1487, 1488, 1490, 1492, 1494, 1498, 1500, 1502, 1506, 1510, 1512, 1513, 3001, 3007, 3012, 3012, 3014, 3015, 3015, 3018, 3021, 3026, 3030, 3033, 3036, 3036, 3042, 3045, 3056, 3060, 3061, 3064, 3070, 3072, 3073, 3074, 3082, 3082, 3086, 3093, 3098, 3100, 3501
Zero-point energy: 12.750 eV
Entropy at 298.15 K (vibrations below 60 cm^-1 counted as 60): 541.2 J/(mol K)
Rotational constants (GHz): 1.001, 0.167, 0.161

50
C1CCC(C[C@@H]2CC[C@@]34CCC[C@@H]3CN[C@H]4C2)CC1
C 1.9640 -3.5660 3.3983
C 1.9901 -2.1065 3.8426
C 2.6374 -1.2196 2.7803
C 1.9717 -1.3572 1.4060
C 0.5848 -0.7068 1.3948
C -0.1604 -0.7837 0.0626
C 0.6776 -0.2145 -1.0952
C -0.2199 0.3295 -2.1994
C -0.9608 1.5744 -1.7006
C -0.0922 2.8365 -1.8790
C -0.5660 3.4504 -3.1926
C -2.0787 3.2918 -3.0810
C -2.2665 1.8840 -2.4978
C -3.3868 1.7787 -1.4546
N -2.7662 2.0271 -0.1475
C -1.4407 1.3963 -0.2332
C -1.5238 -0.0747 0.1506
C 1.9521 -2.8345 0.9983
C 1.2759 -3.7156 2.0448
H 1.4688 -4.1831 4.1498
H 2.9923 -3.9316 3.3136
H 2.5333 -2.0086 4.7838
H 0.9687 -1.7708 4.0377
H 3.6903 -1.5032 2.6872
H 2.6184 -0.1743 3.0974
H 2.5924 -0.8196 0.6836
H 0.7033 0.3477 1.6703
H -0.0463 -1.1519 2.1675
H -0.3597 -1.8373 -0.1532
H 1.3076 0.6006 -0.7227
H 1.3583 -0.9760 -1.4792
H 0.3587 0.5786 -3.0923
H -0.9361 -0.4417 -2.4976
H 0.9748 2.6109 -1.8571
H -0.2936 3.5432 -1.0677
H -0.2430 4.4819 -3.3296
H -0.1914 2.8678 -4.0378
H -2.4638 4.0350 -2.3753
H -2.6088 3.4298 -4.0229
H -2.4023 1.1635 -3.3070
H -3.8208 0.7784 -1.4492
H -4.1963 2.4871 -1.6278
H -2.6392 3.0270 -0.0411
H -0.7658 1.9065 0.4586
H -2.2385 -0.5668 -0.5128
H -1.9312 -0.1569 1.1591
H 2.9870 -3.1703 0.8789
H 1.4729 -2.9588 0.0258
H 1.2967 -4.7579 1.7226
H 0.2219 -3.4390 2.1401

### C[C@@H](c1cccc2ccccc12)[C@@H]1CC[C@@H]2C[C@@H]2N1, C18H21N

Vibrational wavenumbers, cm⁻¹: 34, 50, 60, 97, 141, 175, 181, 196, 238, 258, 278, 290, 310, 350, 394, 421, 443, 470, 476, 498, 514, 525, 564, 586, 622, 641, 682, 725, 740, 743, 770, 793, 803, 810, 814, 825, 850, 876, 884, 925, 929, 958, 965, 972, 985, 989, 997, 1022, 1035, 1041, 1047, 1050, 1069, 1112, 1115, 1119, 1137, 1143, 1147, 1162, 1186, 1188, 1192, 1221, 1229, 1255, 1256, 1270, 1282, 1310, 1334, 1352, 1370, 1377, 1386, 1392, 1401, 1408, 1418, 1430, 1434, 1473, 1477, 1489, 1497, 1501, 1506, 1516, 1524, 1552, 1627, 1639, 1669, 2930, 3025, 3039, 3041, 3046, 3066, 3091, 3119, 3129, 3134, 3151, 3162, 3173, 3176, 3186, 3192, 3201, 3206, 3212, 3228, 3544
Zero-point energy: 9.501 eV
Entropy at 298.15 K (vibrations below 60 cm^-1 counted as 60): 521.3 J/(mol K)
Rotational constants (GHz): 0.675, 0.244, 0.220

40
C[C@@H](c1cccc2ccccc12)[C@@H]1CC[C@@H]2C[C@@H]2N1
C -1.5502 1.1153 -1.9360
C -0.7154 0.9761 -0.6655
C -1.4326 0.2414 0.4483
C -2.4130 -0.6837 0.1682
C -3.0613 -1.4159 1.1868
C -2.7266 -1.2163 2.4976
C -1.7267 -0.2740 2.8413
C -1.3764 -0.0556 4.1970
C -0.4105 0.8535 4.5391
C 0.2455 1.5882 3.5300
C -0.0743 1.3976 2.2091
C -1.0686 0.4618 1.8171
C 0.6496 0.3101 -0.9344
C 1.4709 1.0426 -1.9857
C 2.8903 0.4845 -2.0166
C 2.9060 -1.0244 -2.0757
C 2.1396 -1.7736 -3.1365
C 1.6596 -1.7860 -1.7111
N 0.4470 -1.0643 -1.3833
H -1.0912 1.8369 -2.6099
H -2.5531 1.4688 -1.6991
H -1.6253 0.1676 -2.4657
H -0.4965 1.9861 -0.3108
H -2.6981 -0.8609 -0.8588
H -3.8250 -2.1333 0.9209
H -3.2177 -1.7687 3.2877
H -1.8917 -0.6241 4.9602
H -0.1518 1.0117 5.5765
H 1.0052 2.3085 3.7986
H 0.4447 1.9752 1.4592
H 1.2218 0.3410 0.0070
H 0.9903 0.9235 -2.9580
H 1.4967 2.1108 -1.7605
H 3.4501 0.9033 -2.8552
H 3.4022 0.7978 -1.1032
H 3.8391 -1.4790 -1.7714
H 2.5834 -2.6666 -3.5517
H 1.5352 -1.1932 -3.8195
H 1.7930 -2.7062 -1.1582
H -0.0643 -1.5764 -0.6780